Calculated positions (Å), relaxed molecules. Atoms in no particular order

atom x y z
C1 0.221 -1.204 -0.564
H2 2.641 0.397 2.737
H3 -0.846 -3.056 -0.796
N4 -3.901 -2.868 -2.456
C5 -0.839 -1.993 -0.989
H6 0.143 2.365 0.882
C7 1.010 1.716 1.022
C8 -1.907 -1.408 -1.671
H9 -2.734 0.410 -2.460
H10 2.248 0.419 -0.166
C11 -0.840 0.739 -1.496
H12 1.635 -0.818 3.102
H13 1.844 2.362 1.312
H14 0.418 1.315 3.039
H15 1.590 1.796 -1.046
C16 0.235 0.171 -0.810
H17 -0.136 0.117 1.878
C18 -1.906 -0.036 -1.926
H19 1.046 -1.648 -0.025
N20 1.857 -0.138 2.387
C21 1.358 1.031 -0.304
C22 -3.009 -2.217 -2.107
H23 -0.839 1.803 -1.698
C24 0.713 0.744 2.153

SMILES: N#Cc1ccc(CCCN)cc1

atom x y z
C1 -2.661 -1.424 -0.142
C2 -0.252 -1.385 -0.059
H3 0.372 1.123 2.081
H4 0.691 -1.891 0.096
N5 1.831 0.373 -1.737
H6 -3.591 -1.965 -0.041
C7 -1.450 -2.076 0.069
C8 -2.675 -0.078 -0.486
H9 -3.614 0.431 -0.653
C10 -1.477 0.616 -0.618
H11 -1.486 1.663 -0.888
H12 -1.437 -3.123 0.333
C13 1.446 1.234 1.948
C14 1.016 0.741 -0.523
C15 1.906 0.522 0.708
O16 2.885 -0.178 0.659
O17 2.554 1.258 -2.167
H18 1.661 2.299 1.839
H19 1.980 0.846 2.810
C20 -0.264 -0.034 -0.408
O21 1.747 -0.755 -2.176
H22 0.818 1.804 -0.638

SMILES: CC(=O)[C@H](c1ccccc1)[N+](=O)[O-]

atom x y z
C1 1.586 -1.153 -0.149
C2 2.137 -1.876 0.646
H3 -2.416 1.212 1.649
H4 1.399 -0.264 -2.087
H5 2.624 -2.511 1.344
F6 -2.458 1.963 -0.224
C7 0.955 -0.306 -1.102
C8 -0.813 0.446 0.442
C9 -0.144 0.429 -0.840
C10 -1.897 1.175 0.705
H11 -0.553 1.047 -1.627
H12 -0.423 -0.162 1.245

SMILES: C#C/C=C\C=C/F

atom x y z
H1 1.044 -2.327 -3.276
O2 -1.948 -0.286 1.410
H3 -1.753 -1.688 3.449
H4 0.792 0.834 2.807
H5 -1.170 0.961 -1.914
C6 0.260 -0.553 -1.485
C7 -0.661 0.563 -1.036
H8 -0.376 -3.351 -2.923
O9 -0.446 -1.527 -2.070
H10 1.327 2.190 1.094
C11 0.512 1.507 0.891
H12 0.027 -1.644 3.380
C13 0.335 -2.643 -2.516
C14 0.772 2.517 -1.277
C15 -0.965 -0.197 2.141
O16 1.455 -0.574 -1.343
H17 -1.413 0.148 -0.367
H18 -0.840 -0.404 4.273
H19 1.542 1.983 -1.837
N20 0.061 1.620 -0.380
H21 1.236 3.316 -0.705
H22 0.065 2.962 -1.975
C23 -0.882 -1.043 3.391
C24 0.150 0.716 1.944
H25 0.878 -3.078 -1.681

SMILES: COC(=O)CN(C)/C=C\C(C)=O